Reaction energies (calculated, isolated molecules, 298.15 K, machine-learned potential, ±0.6 kcal/mol):

reaction: type | reaction enthalpy (kcal/mol)
- C#CCOC(=O)CBr + ClCl (chlorine) = C#CC(Cl)OC(=O)CBr + Cl (hydrogen chloride): chlorination of a saturated carbon | -25.9
- C#CCOC(=O)CC(=O)OC + O (water) = C#CCO (hydroxymethylacetylene) + COC(=O)CC(=O)O: hydrolysis of the C(=O)-O bond | 2.7
- C#CCOC(=O)CC(C)(C)C + [H][H] (hydrogen) = C=CCOC(=O)CC(C)(C)C: hydrogenation of the C#C bond to C=C | -42.9
- C#CCOC(=O)CC(F)(F)F + C (methane) = C#CC (propyne) + COC(=O)CC(F)(F)F: exchange of groups with methane | -0.2
- C#CCOC(=O)CC(N)=O + [H][H] (hydrogen) = C=CCOC(=O)CC(N)=O: hydrogenation of the C#C bond to C=C | -43.3
- C#CCOC(=O)CC1CC1 + ClCl (chlorine) = C#CCOC(=O)CC1(Cl)CC1 + Cl (hydrogen chloride): chlorination of a saturated carbon | -28.9
- C#CCOC(=O)CC1CCC1 + C (methane) = C#CCOC=O + CCC1CCC1 (ethylcyclobutane): exchange of groups with methane | 10.1
- C#CCOC(=O)CCC + C (methane) = C#CC (propyne) + CCCC(=O)OC: exchange of groups with methane | 0.2
- C#CCOC(=O)CCN + ClCl (chlorine) = C#CC(Cl)OC(=O)CCN + Cl (hydrogen chloride): chlorination of a saturated carbon | -26.6
- C#CCOC(=O)CCO + [H][H] (hydrogen) = C=CCOC(=O)CCO: hydrogenation of the C#C bond to C=C | -43.1
- C#CCOC(=O)CN + [H][H] (hydrogen) = C=CCOC(=O)CN: hydrogenation of the C#C bond to C=C | -43.0
- C#CCOC(=O)CN(C)C + ClCl (chlorine) = C#CC(Cl)OC(=O)CN(C)C + Cl (hydrogen chloride): chlorination of a saturated carbon | -26.7